**Calculated vibrations of COc1csc([N+](=O)[O-])n1, C4H4N2O3S (gas phase, harmonic)**

Frequencies (harmonic, cm-1): 62, 82, 149, 160, 198, 264, 283, 384, 454, 493, 501, 619, 676, 728, 757, 761, 843, 884, 974, 1067, 1159, 1185, 1207, 1235, 1348, 1385, 1448, 1499, 1504, 1514, 1585, 1604, 3058, 3138, 3179, 3270
Zero-point energy: 2.459 eV
Entropy at 298.15 K (vibrations below 60 cm^-1 counted as 60): 399.0 J/(mol K)
Rotational constants (GHz): 2.119, 0.878, 0.623